## Effects of one substituent (calculated, isolated molecules, 298.15 K, machine-learned potential, ±0.5 kcal/mol)

### Bond dissociation enthalpy

substituent: molecule | product | bond dissociation enthalpy (kcal/mol)
vinyl: C=CC1CC(=O)N(O)C1 | C=C[C]1CC(=O)N(O)C1 + [H] | 83.7
ethynyl: C#CC1CC(=O)N(O)C1 | C#C[C]1CC(=O)N(O)C1 + [H] | 87.1
cyano: N#CC1CC(=O)N(O)C1 | N#C[C]1CC(=O)N(O)C1 + [H] | 90.6
methoxycarbonyl: COC(=O)C1CC(=O)N(O)C1 | COC(=O)[C]1CC(=O)N(O)C1 + [H] | 91.6
mercapto: O=C1CC(S)CN1O | O=C1C[C](S)CN1O + [H] | 93.2
methyl: CC1CC(=O)N(O)C1 | C[C]1CC(=O)N(O)C1 + [H] | 97.0
bromo: O=C1CC(Br)CN1O | O=C1C[C](Br)CN1O + [H] | 97.3
benzyl: O=C1CC(Cc2ccccc2)CN1O | O=C1C[C](Cc2ccccc2)CN1O + [H] | 97.5

substituent: molecule | product | bond dissociation enthalpy (kcal/mol)
cyano: N#CCOC(=O)c1cccc(S)c1 | N#C[CH]OC(=O)c1cccc(S)c1 + [H] | 90.3
amino: NCOC(=O)c1cccc(S)c1 | N[CH]OC(=O)c1cccc(S)c1 + [H] | 97.0
ethyl: CCCOC(=O)c1cccc(S)c1 | CC[CH]OC(=O)c1cccc(S)c1 + [H] | 98.0
acetamido: CC(=O)NCOC(=O)c1cccc(S)c1 | CC(=O)N[CH]OC(=O)c1cccc(S)c1 + [H] | 98.3
benzyl: O=C(OCCc1ccccc1)c1cccc(S)c1 | O=C(O[CH]Cc1ccccc1)c1cccc(S)c1 + [H] | 98.7
H: COC(=O)c1cccc(S)c1 | [CH2]OC(=O)c1cccc(S)c1 + [H] | 99.3
trifluoromethyl: O=C(OCC(F)(F)F)c1cccc(S)c1 | O=C(O[CH]C(F)(F)F)c1cccc(S)c1 + [H] | 99.7
methylsulfonyl: CS(=O)(=O)COC(=O)c1cccc(S)c1 | CS(=O)(=O)[CH]OC(=O)c1cccc(S)c1 + [H] | 100.5

### Deprotonation enthalpy

substituent: molecule | product | deprotonation enthalpy (kcal/mol)
bromo: CP(C)(=O)CC(=O)NCBr | CP(C)(=O)[CH-]C(=O)NCBr | 344.4
nitro: CP(C)(=O)CC(=O)NC[N+](=O)[O-] | CP(C)(=O)[CH-]C(=O)NC[N+](=O)[O-] | 344.6
hydroxymethyl: CP(C)(=O)CC(=O)NCCO | CP(C)(=O)[CH-]C(=O)NCCO | 349.3
mercapto: CP(C)(=O)CC(=O)NCS | CP(C)(=O)[CH-]C(=O)NCS | 349.6
dimethylamino: CN(C)CNC(=O)CP(C)(C)=O | CN(C)CNC(=O)[CH-]P(C)(C)=O | 353.0
vinyl: C=CCNC(=O)CP(C)(C)=O | C=CCNC(=O)[CH-]P(C)(C)=O | 353.4
methyl: CCNC(=O)CP(C)(C)=O | CCNC(=O)[CH-]P(C)(C)=O | 355.2
H: CNC(=O)CP(C)(C)=O | CNC(=O)[CH-]P(C)(C)=O | 355.6